Heats of reaction, computed (gas phase, 298.15 K, machine-learned potential, ±0.6 kcal/mol)

| reaction | type | heat of reaction (kcal/mol) |
| --- | --- | --- |
| CSC1CCN=N1 + ClCl ⇌ CSC1CC(Cl)N=N1 + Cl | chlorination of a saturated carbon | -28.2 |
| CSC1CCN=N1 + ClCl ⇌ CSC1(Cl)CCN=N1 + Cl | chlorination of a saturated carbon | -29.7 |
| C#CCC(=O)OC(C=C)C(C)=O + O ⇌ C#CCC(=O)OC(C(C)=O)C(C)O | addition of water to the C=C bond | -13.7 |
| C#CCC(=O)OC(C=C)C(C)=O + O ⇌ C#CCC(=O)O + C=CC(O)C(C)=O | hydrolysis of the C(=O)-O bond | 1.0 |